# Conformers (calculated, gas phase, atoms numbered as in the SMILES, hydrogens last, machine-learned potential, ±0.004 eV)

## NCc1ccc2cccnc2c1

conformer,shape,ΔE (eV)
1,H13-N1-C2-C3 -66°; N1-C2-C3-C4 -53°,0.000
2,H13-N1-C2-C3 56°; N1-C2-C3-C4 73°,0.014
3,H13-N1-C2-C3 -69°; N1-C2-C3-C4 166°,0.029

## Nc1ccc2ccc(C(=O)O)cc2n1

conformer,shape,ΔE (eV)
1,H15-N1-C2-C3 28°; C7-C8-C9-O10 0°; C8-C9-O11-H21 180°,0.000
2,H15-N1-C2-C3 27°; C7-C8-C9-O10 -179°; C8-C9-O11-H21 -180°,0.017
3,H15-N1-C2-C3 -26°; C7-C8-C9-O10 19°; C8-C9-O11-H21 6°,0.226
4,H15-N1-C2-C3 -167°; C7-C8-C9-O10 -157°; C8-C9-O11-H21 7°,0.275

## Nc1ccc2ccc(C(F)(F)F)nc2c1

conformer,shape,ΔE (eV)
1,H16-N1-C2-C3 -161°; C7-C8-C9-F10 0°,0.000
2,H16-N1-C2-C3 161°; C7-C8-C9-F10 -168°,0.012

## Nc1ccc2ccc(C3CC3)cc2n1

conformer,shape,ΔE (eV)
1,H15-N1-C2-C3 29°; C7-C8-C9-C10 35°,0.000
2,H15-N1-C2-C3 -29°; C7-C8-C9-C10 144°,0.007
3,H15-N1-C2-C3 -30°; C7-C8-C9-C10 87°,0.039

## Nc1ccc2ccc(C=O)cc2n1

conformer,shape,ΔE (eV)
1,H14-N1-C2-C3 -166°; C7-C8-C9-O10 0°,0.000
2,H14-N1-C2-C3 -166°; C7-C8-C9-O10 179°,0.051

## Nc1ccc2ccc(Cc3ccccc3)cc2n1

conformer,shape,ΔE (eV)
1,H19-N1-C2-C3 -166°; C7-C8-C9-C10 60°; C8-C9-C10-C11 59°,0.000
2,H19-N1-C2-C3 29°; C7-C8-C9-C10 64°; C8-C9-C10-C11 64°,0.001
3,H19-N1-C2-C3 -29°; C7-C8-C9-C10 67°; C8-C9-C10-C11 65°,0.003
4,H19-N1-C2-C3 29°; C7-C8-C9-C10 158°; C8-C9-C10-C11 -73°,0.025
5,H19-N1-C2-C3 -166°; C7-C8-C9-C10 -115°; C8-C9-C10-C11 49°,0.041